## Computed enthalpies of isomers (gas phase, 298.15 K)

### C8H13OP (±0.8 kJ/mol)

isomer: enthalpy above the lowest of these (kJ/mol)
C#CC[C@@H](O)/C=C/P(C)C: 0.0
C#CC[C@@H](O)/C=C\P(C)C: 3.3

### C14H16N2O (±3 kJ/mol)

CC(C)(C)c1ccc2ccc(C(N)=O)cc2n1: 0.0
Nc1ccc(C[C@@H](O)c2ccc(N)cc2)cc1: 83.6
Nc1ccc(COCc2ccc(N)cc2)cc1: 133.4
NC(=O)c1ccnc(C#CC2CCCCC2)c1: 195.2
C#CN(C(=O)C1CCCCC1)c1cccnc1: 281.6
ON(CCCc1ccccc1)c1cccnc1: 284.6